Conformers (computed, isolated molecules, atoms numbered as in the SMILES, hydrogens last, from a machine-learned potential, ±0.4 kJ/mol)

CN[C@H](B(O)O)C(C)(C)n1nnc(C)c1OC(F)(F)F:

conformer: shape, ΔE (kJ/mol)
1: C1-N2-C3-B4 -126°; N2-C3-B4-O5 29°; C3-B4-O5-H26 179°; C3-B4-O6-H27 7°; N2-C3-C7-C8 72°; hydrogen bond N2-H···O5 2.18 Å; hydrogen bond O6-H···N11 1.94 Å, 0.0
2: C1-N2-C3-B4 -68°; N2-C3-B4-O5 155°; C3-B4-O5-H26 177°; C3-B4-O6-H27 0°; N2-C3-C7-C8 63°, 22.1
3: C1-N2-C3-B4 72°; N2-C3-B4-O5 -52°; C3-B4-O5-H26 179°; C3-B4-O6-H27 174°; N2-C3-C7-C8 -51°, 38.6

CN(C[C@H](O)NO)C[P@]([C@@H](N)CN)n1nnc(C(F)(F)F)n1:

1: C1-N2-C3-C4 -71°; N2-C3-C4-O5 -42°; C3-C4-O5-H29 17°; C3-C4-N6-O7 65°; C4-N6-O7-H31 -129°; hydrogen bond O5-H···N2 2.10 Å, 0.0
2: C1-N2-C3-C4 -136°; N2-C3-C4-O5 22°; C3-C4-O5-H29 -13°; C3-C4-N6-O7 68°; C4-N6-O7-H31 51°; hydrogen bond O5-H···N2 1.94 Å; hydrogen bond O7-H···N22 2.19 Å, 0.8
3: C1-N2-C3-C4 -137°; N2-C3-C4-O5 -65°; C3-C4-O5-H29 151°; C3-C4-N6-O7 70°; C4-N6-O7-H31 46°; hydrogen bond O7-H···O5 2.18 Å, 3.4
4: C1-N2-C3-C4 -167°; N2-C3-C4-O5 166°; C3-C4-O5-H29 70°; C3-C4-N6-O7 52°; C4-N6-O7-H31 -115°, 11.2
5: C1-N2-C3-C4 163°; N2-C3-C4-O5 -39°; C3-C4-O5-H29 13°; C3-C4-N6-O7 70°; C4-N6-O7-H31 49°; hydrogen bond O5-H···N2 2.04 Å; hydrogen bond O7-H···O5 2.19 Å, 14.3

OCC[C@@]12CCC[C@H]1CCC2:

1: H12-O1-C2-C3 -60°; O1-C2-C3-C4 -177°; C2-C3-C4-C5 70°, 0.0
2: H12-O1-C2-C3 -179°; O1-C2-C3-C4 -87°; C2-C3-C4-C5 60°, 1.3
3: H12-O1-C2-C3 64°; O1-C2-C3-C4 58°; C2-C3-C4-C5 52°, 3.8
4: H12-O1-C2-C3 -62°; O1-C2-C3-C4 93°; C2-C3-C4-C5 82°, 4.7
5: H12-O1-C2-C3 177°; O1-C2-C3-C4 165°; C2-C3-C4-C5 -52°, 10.9